**Calculated enthalpies of isomers (isolated molecules, 298.15 K)**

C6H4S (±0.3 kcal/mol):

isomer: enthalpy above the lowest of these (kcal/mol)
- C#CCC(=S)C#C: 53.3
- C#Cc1cccs1: 0.3
- C#Cc1ccsc1: 0.0

C14H25NO3 (±0.3 kcal/mol):

- CCO[C@@H]1CCCC[C@@H]2NOC[C@@]2(C[C@H]2CO2)C1: 3.6
- CCO[C@@H]1CCCC[C@H]2NOC[C@@]2(C[C@@H]2CO2)C1: 3.4
- CCO[C@@H]1CCCC[C@@H]2NOC[C@]2(C[C@H]2CO2)C1: 0.4
- CCO[C@@H]1CCCC[C@H]2NOC[C@@]2(C[C@H]2CO2)C1: 0.0

C13H17N5O4S2 (±0.3 kcal/mol):

- CC(=O)N[C@@H](C)O[C@@]1(C#Cc2nccnn2)CSC[C@@H]1S(N)(=O)=O: 2.9
- CC(=O)N[C@@H](C)O[C@@]1(C#Cc2nccnn2)CSC[C@H]1S(N)(=O)=O: 2.9
- CC(=O)N[C@@H](C)O[C@]1(C#Cc2nccnn2)CSC[C@@H]1S(N)(=O)=O: 1.3
- CC(=O)N[C@@H](C)O[C@]1(C#Cc2nccnn2)CSC[C@H]1S(N)(=O)=O: 0.0

C9H10O2 (±0.2 kcal/mol):

- CC#CCC(=O)/C=C\[C@@H]1CO1: 1.0
- CC#CCC(=O)/C=C/[C@@H]1CO1: 0.0

C18H26N4O2 (±0.3 kcal/mol):

- CCOC[C@@H](c1cc2nnoc2cn1)[C@@]12CCC[C@H]1CCNCC2: 1.6
- CCOC[C@@H](c1cc2nnoc2cn1)[C@]12CCC[C@@H]1CCNCC2: 0.8
- CCOC[C@@H](c1cc2nnoc2cn1)[C@@]12CCC[C@@H]1CCNCC2: 0.6
- CCOC[C@@H](c1cc2nnoc2cn1)[C@]12CCC[C@H]1CCNCC2: 0.0

C12H15F3O2S (±0.8 kcal/mol):

- COC(CSC)(OC)c1ccc(C(F)(F)F)cc1: 0.6
- FC(F)(F)Oc1cc(OCC2CCCCC2)cs1: 0.0

C3H7O4PS (±0.19 kcal/mol):

- CS/C=C/OP(=O)(O)O: 0.7
- CS/C=C\OP(=O)(O)O: 0.0

C12H8F3NO (±0.3 kcal/mol):

- C#C[C@@H]1C(=O)N[C@@H]1c1ccc(C(F)(F)F)cc1: 0.3
- C#C[C@@H]1C(=O)N[C@H]1c1ccc(C(F)(F)F)cc1: 0.0